Computed conformers (gas phase, atoms numbered as in the SMILES, hydrogens last, machine-learned potential, ±0.1 kcal/mol)

**N[C@H](/C(O)=N/c1nscc1Br)[C@@H]1NCC[C@H]1N(C/C=N\O)CCO**

conformer: shape, ΔE (kcal/mol)
1: H25-N1-C2-C3 -66°; N1-C2-C3-O4 141°; C2-C3-O4-H28 176°; C3-N5-C6-N7 1°; N1-C2-C12-N13 -59°; hydrogen bond O4-H···N7 1.72 Å; hydrogen bond O24-H···N17 2.26 Å, 0.00
2: H25-N1-C2-C3 -176°; N1-C2-C3-O4 -178°; C2-C3-O4-H28 15°; C3-N5-C6-N7 -109°; N1-C2-C12-N13 174°; hydrogen bond O4-H···N13 1.74 Å; hydrogen bond O24-H···N1 1.96 Å, 3.72
3: H25-N1-C2-C3 166°; N1-C2-C3-O4 -31°; C2-C3-O4-H28 -178°; C3-N5-C6-N7 5°; N1-C2-C12-N13 -171°; hydrogen bond O4-H···N7 1.73 Å; hydrogen bond O24-H···N13 1.88 Å, 4.33
4: H25-N1-C2-C3 -70°; N1-C2-C3-O4 138°; C2-C3-O4-H28 178°; C3-N5-C6-N7 -3°; N1-C2-C12-N13 -57°; hydrogen bond O4-H···N7 1.74 Å; hydrogen bond O21-H···N17 1.80 Å, 5.62
5: H25-N1-C2-C3 64°; N1-C2-C3-O4 167°; C2-C3-O4-H28 179°; C3-N5-C6-N7 -4°; N1-C2-C12-N13 -159°; hydrogen bond O4-H···N7 1.73 Å, 6.39

**N[C@H](/C(O)=N/c1nscc1Br)[C@@H]1NCC[C@@H]1N(C/C=N\O)CCO**

1: H25-N1-C2-C3 76°; N1-C2-C3-O4 83°; C2-C3-O4-H28 -176°; C3-N5-C6-N7 -16°; N1-C2-C12-N13 -69°; hydrogen bond O4-H···N7 1.76 Å, 0.00
2: H25-N1-C2-C3 -67°; N1-C2-C3-O4 -66°; C2-C3-O4-H28 174°; C3-N5-C6-N7 10°; N1-C2-C12-N13 -41°; hydrogen bond O4-H···N7 1.72 Å, 1.31
3: H25-N1-C2-C3 -63°; N1-C2-C3-O4 -61°; C2-C3-O4-H28 179°; C3-N5-C6-N7 5°; N1-C2-C12-N13 -64°; hydrogen bond O4-H···N7 1.73 Å, 2.06
4: H25-N1-C2-C3 -67°; N1-C2-C3-O4 -39°; C2-C3-O4-H28 -176°; C3-N5-C6-N7 0°; N1-C2-C12-N13 47°; hydrogen bond O4-H···N7 1.72 Å; hydrogen bond O24-H···N17 2.21 Å, 2.24
5: H25-N1-C2-C3 48°; N1-C2-C3-O4 170°; C2-C3-O4-H28 17°; C3-N5-C6-N7 81°; N1-C2-C12-N13 -176°; hydrogen bond N1-H···N17 2.29 Å; hydrogen bond O4-H···N13 1.79 Å; hydrogen bond O24-H···N1 2.30 Å, 3.16

**C#CC[C@H]1CCC=C[C@@H]1C=C**

1: C2-C3-C4-C5 -61°; C8-C9-C10-C11 120°, 0.00
2: C2-C3-C4-C5 65°; C8-C9-C10-C11 117°, 0.14
3: C2-C3-C4-C5 56°; C8-C9-C10-C11 -13°, 0.71
4: C2-C3-C4-C5 170°; C8-C9-C10-C11 -14°, 0.73
5: C2-C3-C4-C5 -64°; C8-C9-C10-C11 -23°, 1.12